## Heats of reaction, calculated (gas phase, 298.15 K, ±3 kJ/mol)

| reaction | type | ΔH (kJ/mol) | Gibbs energy of reaction (kJ/mol) |
| --- | --- | --- | --- |
| CC(=O)OC=CS + BrBr = CC(=O)OC(Br)C(S)Br | addition of bromine to the C=C bond | -95.2 | -46.3 |
| CC(=O)OC=CS + O = CC(=O)OCC(O)S | addition of water to the C=C bond | -44.4 | 6.4 |
| CC(=O)OC=CS + Br = CC(=O)OCC(S)Br | addition of hydrogen bromide to the C=C bond | -56.5 | -10.3 |
| CC(=O)OC=CS + C = CC + O=COC=CS | exchange of groups with methane | 43.8 | 43.0 |
| CC(=O)OC=CS + O = CC(=O)OC(O)CS | addition of water to the C=C bond | -74.6 | -25.3 |
| CC(=O)OC=CS + Cl = CC(=O)OCC(S)Cl | addition of hydrogen chloride to the C=C bond | -48.0 | -2.4 |
| CC(=O)OC=CS + C=CC=C = CC(=O)OC1CC=CCC1S | Diels-Alder reaction with 1,3-butadiene | -173.0 | -110.2 |
| CC(=O)OC=CS + Cl = CC(=O)OC(Cl)CS | addition of hydrogen chloride to the C=C bond | -61.0 | -15.9 |
| N#Cc1ccc(C2=CC(B(O)O)C2)cc1 + Br = N#Cc1ccc(C2CC(B(O)O)C2Br)cc1 | addition of hydrogen bromide to the C=C bond | -73.1 | -24.6 |
| N#Cc1ccc(C2=CC(B(O)O)C2)cc1 + C = C#N + Cc1ccc(C2=CC(B(O)O)C2)cc1 | exchange of groups with methane | 37.2 | 32.4 |
| N#Cc1ccc(C2=CC(B(O)O)C2)cc1 + BrBr = N#Cc1ccc(C2(Br)CC(B(O)O)C2Br)cc1 | addition of bromine to the C=C bond | -121.9 | -70.1 |
| N#Cc1ccc(C2=CC(B(O)O)C2)cc1 + ClCl = N#Cc1ccc(C2=CC(Cl)(B(O)O)C2)cc1 + Cl | chlorination of a saturated carbon | -135.3 | -131.8 |
| N#Cc1ccc(C2=CC(B(O)O)C2)cc1 + Cl = N#Cc1ccc(C2(Cl)CC(B(O)O)C2)cc1 | addition of hydrogen chloride to the C=C bond | -58.0 | -10.4 |
| N#Cc1ccc(C2=CC(B(O)O)C2)cc1 + [H][H] = N#Cc1ccc(C2CC(B(O)O)C2)cc1 | hydrogenation of the C=C bond | -111.8 | -73.5 |
| N#Cc1ccc(C2=CC(B(O)O)C2)cc1 + O[N+](=O)[O-] = N#Cc1ccc(C2=CC(B(O)O)C2)cc1[N+](=O)[O-] + O | nitration of the aromatic ring with nitric acid | -98.0 | -91.2 |
| N#Cc1ccc(C2=CC(B(O)O)C2)cc1 + ClCl = N#Cc1ccc(C2=CC(B(O)O)C2)c(Cl)c1 + Cl | chlorination of the aromatic ring | -116.3 | -112.4 |
| CC(=O)C1CCCC(CO)O1 + ClCl = CC(=O)C1CCCC(C(O)Cl)O1 + Cl | chlorination of a saturated carbon | -137.3 | -133.8 |
| CC(=O)C1CCCC(CO)O1 + CO = COC(C)(O)C1CCCC(CO)O1 | addition of methanol to the carbonyl group | -40.4 | 15.6 |
| CC(=O)C1CCCC(CO)O1 + C = CC + O=CC1CCCC(CO)O1 | exchange of groups with methane | 43.3 | 38.6 |
| CC(=O)C1CCCC(CO)O1 = CC(=O)C1CCCC(C=O)O1 + [H][H] | loss of hydrogen from the alcohol | 86.2 | 47.6 |
| CC(=O)C1CCCC(CO)O1 + NO = CC(=NO)C1CCCC(CO)O1 + O | oxime formation | -47.7 | -41.7 |
| CC(=O)C1CCCC(CO)O1 + [H][H] = CC(O)C1CCCC(CO)O1 | hydrogenation of the C=O bond | -69.7 | -31.0 |
| CC(=O)C1CCCC(CO)O1 + CN = CN=C(C)C1CCCC(CO)O1 + O | imine formation with methylamine | -1.5 | 2.5 |
| CC(=O)C1CCCC(CO)O1 + O = CC(O)(O)C1CCCC(CO)O1 | hydration of the carbonyl group | -23.7 | 26.7 |
| CC(C)CC(=O)NCN + ClCl = CC(C)(Cl)CC(=O)NCN + Cl | chlorination of a saturated carbon | -138.7 | -132.9 |
| CC(C)CC(=O)NCN + C = CCC + CCC(=O)NCN | exchange of groups with methane | 20.6 | 11.9 |
| CC(C)CC(=O)NCN + ClCl = CC(CCl)CC(=O)NCN + Cl | chlorination of a saturated carbon | -124.8 | -121.0 |
| CC(C)CC(=O)NCN + C = CC + CCCC(=O)NCN | exchange of groups with methane | 19.0 | 14.4 |
| CC(C)CC(=O)NCN + O = CC(C)CC(=O)O + NCN | hydrolysis of the C(=O)-N bond | 26.4 | 22.7 |
| COC1=NNCC1 + ClCl = COC1=NNC(Cl)C1 + Cl | chlorination of a saturated carbon | -143.3 | -141.3 |
| COC1=NNCC1 + ClCl = ClCOC1=NNCC1 + Cl | chlorination of a saturated carbon | -115.5 | -114.3 |
| COC1=NNCC1 + [H][H] = COC1CCNN1 | hydrogenation of the C=N bond | -49.4 | -14.2 |
| COC(=O)CC(=O)OC(C)CC=O + CN = CN=CCC(C)OC(=O)CC(=O)OC + O | imine formation with methylamine | -20.7 | -14.1 |
| COC(=O)CC(=O)OC(C)CC=O + ClCl = COC(=O)CC(=O)OC(C)(Cl)CC=O + Cl | chlorination of a saturated carbon | -112.5 | -107.8 |
| COC(=O)CC(=O)OC(C)CC=O + OO = COC(=O)CC(=O)OC(C)CC(=O)O + O | oxidation of the C(=O)-H group with hydrogen peroxide | -373.0 | -362.4 |
| COC(=O)CC(=O)OC(C)CC=O + C = CCC=O + CCOC(=O)CC(=O)OC | exchange of groups with methane | 22.5 | 10.9 |
| COC(=O)CC(=O)OC(C)CC=O + O = CC(O)CC=O + COC(=O)CC(=O)O | hydrolysis of the C(=O)-O bond | 7.4 | 2.4 |
| COC(=O)CC(=O)OC(C)CC=O + ClCl = CC(CC=O)OC(=O)CC(=O)OCCl + Cl | chlorination of a saturated carbon | -114.5 | -110.8 |
| COC(=O)CC(=O)OC(C)CC=O + CO = COC(=O)CC(=O)OC(C)CC(O)OC | addition of methanol to the carbonyl group | -50.2 | 3.8 |
| COC(=O)CC(=O)OC(C)CC=O + O = COC(=O)CC(=O)OC(C)CC(O)O | hydration of the carbonyl group | -34.3 | 17.1 |
| O=C(CCO)OCC(F)(F)F = C=CC(=O)OCC(F)(F)F + O | loss of water | 42.8 | -4.8 |
| O=C(CCO)OCC(F)(F)F + C = CCCO + O=COCC(F)(F)F | exchange of groups with methane | 50.6 | 39.6 |
| O=C(CCO)OCC(F)(F)F + ClCl = O=C(CCO)OC(Cl)C(F)(F)F + Cl | chlorination of a saturated carbon | -106.5 | -103.4 |
| O=C(CCO)OCC(F)(F)F + O = O=C(O)CCO + OCC(F)(F)F | hydrolysis of the C(=O)-O bond | 6.2 | -0.1 |
| O=C(CCO)OCC(F)(F)F = O=CCC(=O)OCC(F)(F)F + [H][H] | loss of hydrogen from the alcohol | 90.2 | 52.3 |
| O=C(CCO)OCC(F)(F)F + ClCl = O=C(CC(O)Cl)OCC(F)(F)F + Cl | chlorination of a saturated carbon | -138.3 | -133.3 |
| O=C(CCO)OCC(F)(F)F + C = CC(=O)OCC(F)(F)F + CCO | exchange of groups with methane | 16.8 | 3.3 |
| NC(CO)C(=O)OCC=O = NC(C=O)C(=O)OCC=O + [H][H] | loss of hydrogen from the alcohol | 85.0 | 48.1 |
| NC(CO)C(=O)OCC=O + C = CC(N)C(=O)OCC=O + CO | exchange of groups with methane | 30.0 | 20.0 |
| NC(CO)C(=O)OCC=O + [H][H] = NC(CO)C(=O)OCCO | hydrogenation of the C=O bond | -81.3 | -42.3 |
| NC(CO)C(=O)OCC=O = C=C(N)C(=O)OCC=O + O | loss of water | 17.6 | -28.9 |
| NC(CO)C(=O)OCC=O + ClCl = NC(C(=O)OCC=O)C(O)Cl + Cl | chlorination of a saturated carbon | -147.2 | -142.4 |
| NC(CO)C(=O)OCC=O + C = CCO + NCC(=O)OCC=O | exchange of groups with methane | 28.4 | 16.1 |
| NC(CO)C(=O)OCC=O + O = NC(CO)C(=O)O + O=CCO | hydrolysis of the C(=O)-O bond | 2.9 | -1.3 |
| NC(CO)C(=O)OCC=O + C#N = N#CC(O)COC(=O)C(N)CO | addition of hydrogen cyanide to the carbonyl group | -69.2 | -17.6 |